Isomers (calculated, gas phase, 298.15 K):

C12H22S (±0.02 eV)

isomer,ΔH relative to the lowest isomer listed (eV)
CC[C@@H]1C[C@@H]2CCC[C@@H]2CC[C@@H]1S,0.000
C1CCS[C@@H]2CCCCC[C@@H]2CC1,0.411
C1CC[C@@H]2CCCCSC[C@H]2CC1,0.429
C1CCC[C@@H]2CSCCC[C@H]2CC1,0.412
C1CCC[C@@H]2SCCCC[C@@H]2CC1,0.353
CS[C@@H]1C[C@@H](CCC2CC2)C[C@H]1C,0.983
S[C@@H]1CCC[C@H]2CCCC[C@@H]2CC1,0.037

C9H8BNO2S (±0.03 eV)

isomer,ΔH relative to the lowest isomer listed (eV)
N#Cc1ccc(CC(=S)B(O)O)cc1,0.644
OB(O)c1ccc(-c2ccncc2)s1,0.000

C13H9F3OS (±0.03 eV)

isomer,ΔH relative to the lowest isomer listed (eV)
FC(F)(F)c1ccc(-c2ccc([C@@H]3CO3)s2)cc1,1.393
O=C(Cc1cccs1)c1ccc(C(F)(F)F)cc1,0.338
FC(F)(F)c1ccc(C(=S)Cc2ccco2)cc1,1.219
O=C(Cc1ccc(C(F)(F)F)cc1)c1cccs1,0.225
FC(F)(F)Oc1ccc(Sc2ccccc2)cc1,0.340
CC(=O)c1ccc(-c2ccc(C(F)(F)F)cc2)s1,0.000

C13H18N4O2S3 (±0.04 eV)

isomer,ΔH relative to the lowest isomer listed (eV)
O=S(=O)([C@@H]1CC[C@@H]2CCC[C@H]2NCS1)[C@@H]1Sc2cnnnc21,2.955
C=C[C@@H]1SCS[C@]2(CNc3nc(/C=N/O)ns3)CCOC[C@H]12,1.940
OCC[C@@]1(CSc2cscn2)C[C@@H]([C@@H](O)c2cnsn2)CN1,0.000

C7H13O2P (±0.02 eV)

isomer,ΔH relative to the lowest isomer listed (eV)
CP(C)CO/C=C/[C@@H]1CO1,2.247
C=C[C@@H](O)C(=O)CP(C)C,0.588
CC(=O)CO/C=C/P(C)C,0.863
CP(C)[C@@H]1CC[C@H]1C(=O)O,0.000
COC(=O)/C=C(\C)P(C)C,0.170
CO/C=C/[C@@H](C=O)P(C)C,1.197

C15H19NOSi (±0.012 eV)

isomer,ΔH relative to the lowest isomer listed (eV)
C=C(CO/C=C/[Si](C)(C)C)c1ccc(C#N)cc1,0.000
C=C(CO/C=C\[Si](C)(C)C)c1ccc(C#N)cc1,0.018

C2H3N3O5 (±0.009 eV)

isomer,ΔH relative to the lowest isomer listed (eV)
O=[N+]([O-])C/C(=N/O)[N+](=O)[O-],0.087
O=[N+]([O-])C/C(=N\O)[N+](=O)[O-],0.000

C7H12O4 (±0.02 eV)

isomer,ΔH relative to the lowest isomer listed (eV)
CC(=O)O[C@@H](CO)CCC=O,0.000
COC(=O)[C@@H](CC=O)CCO,0.242
CO[C@@H](CC=O)COC(C)=O,0.476